Tautomeric equilibria, computed (isolated molecules, 298.15 K, ±2 kJ/mol)

{"tautomer_a": "COC(O)=CC(N)CC#N", "tautomer_b": "COC(=O)CC(N)CC#N", "delta_h_a_to_b_kj_per_mol": -94.3, "delta_g_a_to_b_kj_per_mol": -95.4}
{"tautomer_a": "COC(O)=CC(N)C=C(O)O", "tautomer_b": "COC(=O)CC(N)CC(=O)O", "delta_h_a_to_b_kj_per_mol": -204.7, "delta_g_a_to_b_kj_per_mol": -205.7}
{"tautomer_a": "COC(O)=CC(N)CC(=O)O", "tautomer_b": "COC(=O)CC(N)CC(=O)O", "delta_h_a_to_b_kj_per_mol": -94.0, "delta_g_a_to_b_kj_per_mol": -95.5}
{"tautomer_a": "COC(=O)CC(N)C=C(O)O", "tautomer_b": "COC(=O)CC(N)CC(=O)O", "delta_h_a_to_b_kj_per_mol": -82.6, "delta_g_a_to_b_kj_per_mol": -84.7}